Conformers of C[S@](=O)/C=C/C=C\C=C/[Si](C)(C)C, calculated (gas phase, atoms numbered as in the SMILES, hydrogens last, ±0.4 kJ/mol)

conformer	shape	ΔE (kJ/mol)
1	C1-S2-C4-C5 119°; C4-C5-C6-C7 180°; C6-C7-C8-C9 179°; C8-C9-Si10-C11 -59°	0.0
2	C1-S2-C4-C5 -122°; C4-C5-C6-C7 -180°; C6-C7-C8-C9 -179°; C8-C9-Si10-C11 60°	7.1
3	C1-S2-C4-C5 -121°; C4-C5-C6-C7 -178°; C6-C7-C8-C9 178°; C8-C9-Si10-C11 -61°	7.1
4	C1-S2-C4-C5 116°; C4-C5-C6-C7 173°; C6-C7-C8-C9 -58°; C8-C9-Si10-C11 -126°	9.8
5	C1-S2-C4-C5 118°; C4-C5-C6-C7 -40°; C6-C7-C8-C9 172°; C8-C9-Si10-C11 -58°	12.9